Computed bond dissociation enthalpies of O=C(O)c1cncc(Cc2ccccc2)c1 (isolated molecules, 298.15 K, machine-learned potential, ±0.6 kcal/mol)

| bond | radicals formed | bond dissociation enthalpy (kcal/mol) |
| --- | --- | --- |
| C-H | O=C(O)c1cncc([CH]c2ccccc2)c1 + hydrogen atom, [H] | 83.1 |
| C-C | [CH2]c1cncc(C(=O)O)c1 + phenyl radical, [c]1ccccc1 | 91.1 |
| C-C | O=C(O)c1c[c]cnc1 + benzyl radical, [CH2]c1ccccc1 | 91.8 |
| C-C | O=[C]O + [c]1cncc(Cc2ccccc2)c1 | 106.3 |
| C-H | O=C(O)c1cn[c]c(Cc2ccccc2)c1 + hydrogen atom, [H] | 107.2 |
| C-H | O=C(O)c1[c]ncc(Cc2ccccc2)c1 + hydrogen atom, [H] | 108.4 |
| C-O | O=[C]c1cncc(Cc2ccccc2)c1 + hydroxyl radical, [OH] | 109.8 |
| O-H | [O]C(=O)c1cncc(Cc2ccccc2)c1 + hydrogen atom, [H] | 110.1 |
| C-H | O=C(O)c1cncc(Cc2c[c]ccc2)c1 + hydrogen atom, [H] | 112.7 |
| C-H | O=C(O)c1cncc(Cc2[c]cccc2)c1 + hydrogen atom, [H] | 112.7 |
| C-H | O=C(O)c1cncc(Cc2cc[c]cc2)c1 + hydrogen atom, [H] | 113.0 |
| C-H | O=C(O)c1[c]c(Cc2ccccc2)cnc1 + hydrogen atom, [H] | 113.6 |